## Bond dissociation enthalpies, calculated (isolated molecules, 298.15 K, from a machine-learned potential, ±1.8 kJ/mol)

### [SiH3]CCCl

bond: radicals formed | bond dissociation enthalpy (kJ/mol)
- C-Cl: [CH2]C[SiH3] + [Cl] | 345
- C-Si: [SiH3] + [CH2]CCl | 357
- C-C: [CH2][SiH3] + [CH2]Cl | 359
- Si-H: [SiH2]CCCl + [H] | 388
- C-H: [SiH3]C[CH]Cl + [H] | 402
- C-H: [SiH3][CH]CCl + [H] | 411

### C1CC2SSCC12

- C-H: [CH]1SSC2CCC12 + [H] | 389
- C-H: C1CC2CSS[C]12 + [H] | 409
- C-H: [CH]1CC2CSSC12 + [H] | 413
- C-H: C1CC2SSC[C]12 + [H] | 417
- C-H: [CH]1CC2SSCC12 + [H] | 418

### C=CC=NC1CC1

- C-N: C=CC=[N] + [CH]1CC1 | 367
- C-H: C=CC=N[C]1CC1 + [H] | 394
- C-H: C=C[C]=NC1CC1 + [H] | 415
- C-H: C=[C]C=NC1CC1 + [H] | 437
- C-C: [CH]=C + [CH]=NC1CC1 | 440
- C-H: C=CC=NC1[CH]C1 + [H] | 462
- C-H: [CH]=CC=NC1CC1 + [H] | 470

### CCC#CCS

- C-S: [CH2]C#CCC + [SH] | 257
- C-C: [CH3] + [CH2]C#CCS | 327
- C-H: CCC#C[CH]S + [H] | 349
- S-H: CCC#CC[S] + [H] | 366
- C-H: C[CH]C#CCS + [H] | 368
- C-H: [CH2]CC#CCS + [H] | 428
- C-C: [C]#CCC + [CH2]S | 486
- C-C: [CH2]C + [C]#CCS | 521